Geometry of O=C(CCO)Nc1nnc[nH]1, C5H8N4O2, computed (isolated molecules, Å, at the energy minimum)

Rotational constants (GHz): 2.469, 0.660, 0.532

19
O=C(CCO)Nc1nnc[nH]1
C 0.433 -3.617 -0.498
C -0.396 2.010 -0.617
N -0.241 -0.273 0.201
H 0.698 -4.440 -1.136
C 0.148 2.556 0.689
C -0.021 -1.637 0.175
O -0.610 1.991 1.757
H 0.448 -1.906 -1.843
H -0.499 0.135 1.090
H -1.477 2.157 -0.636
N 0.320 -2.329 -0.937
H 0.029 2.557 -1.455
H -0.236 2.275 2.592
H 0.048 3.642 0.690
O 0.198 0.136 -1.988
N 0.179 -3.695 0.778
H 1.206 2.305 0.795
N -0.116 -2.414 1.220
C -0.111 0.546 -0.879